**Effects of one substituent (calculated, gas phase, 298.15 K, ±0.02 eV)**

Addition of methanol to the carbonyl group with CO:

substituent: molecule; product; reaction enthalpy (eV)
H: O=CCC(F)(F)F; COC(O)CC(F)(F)F; -0.580
cyanomethyl: N#CCC(=O)CC(F)(F)F; COC(O)(CC#N)CC(F)(F)F; -0.550
fluoromethyl: O=C(CF)CC(F)(F)F; COC(O)(CF)CC(F)(F)F; -0.514
propargyl: C#CCC(=O)CC(F)(F)F; C#CCC(O)(CC(F)(F)F)OC; -0.493
carboxy: O=C(O)C(=O)CC(F)(F)F; COC(O)(CC(F)(F)F)C(=O)O; -0.478
allyl: C=CCC(=O)CC(F)(F)F; C=CCC(O)(CC(F)(F)F)OC; -0.471
4-(trifluoromethyl)phenyl: O=C(CC(F)(F)F)c1ccc(C(F)(F)F)cc1; COC(O)(CC(F)(F)F)c1ccc(C(F)(F)F)cc1; -0.443
aminomethyl: NCC(=O)CC(F)(F)F; COC(O)(CN)CC(F)(F)F; -0.431
ethyl: CCC(=O)CC(F)(F)F; CCC(O)(CC(F)(F)F)OC; -0.399
2-hydroxyethyl: O=C(CCO)CC(F)(F)F; COC(O)(CCO)CC(F)(F)F; -0.356
tert-butyl: CC(C)(C)C(=O)CC(F)(F)F; COC(O)(CC(F)(F)F)C(C)(C)C; -0.267

Bond dissociation enthalpy:

substituent: molecule; product; bond dissociation enthalpy (eV)
methoxymethyl: COCCCCc1ccccc1; COCCC[CH]c1ccccc1 + [H]; 3.745
acetamido: CC(=O)NCCCc1ccccc1; CC(=O)NCC[CH]c1ccccc1 + [H]; 3.782
chloromethyl: ClCCCCc1ccccc1; ClCCC[CH]c1ccccc1 + [H]; 3.788
cyclopropyl: c1ccc(CCCC2CC2)cc1; [CH](CCC1CC1)c1ccccc1 + [H]; 3.802
phenyl: c1ccc(CCCc2ccccc2)cc1; [CH](CCc1ccccc1)c1ccccc1 + [H]; 3.802
acetoxy: CC(=O)OCCCc1ccccc1; CC(=O)OCC[CH]c1ccccc1 + [H]; 3.805
aminomethyl: NCCCCc1ccccc1; NCCC[CH]c1ccccc1 + [H]; 3.812
isopropyl: CC(C)CCCc1ccccc1; CC(C)CC[CH]c1ccccc1 + [H]; 3.812
methyl: CCCCc1ccccc1; CCC[CH]c1ccccc1 + [H]; 3.814
hydroxymethyl: OCCCCc1ccccc1; OCCC[CH]c1ccccc1 + [H]; 3.815
ethyl: CCCCCc1ccccc1; CCCC[CH]c1ccccc1 + [H]; 3.815
H: CCCc1ccccc1; CC[CH]c1ccccc1 + [H]; 3.816
hydroxy: OCCCc1ccccc1; OCC[CH]c1ccccc1 + [H]; 3.819
tert-butyl: CC(C)(C)CCCc1ccccc1; CC(C)(C)CC[CH]c1ccccc1 + [H]; 3.819
benzyl: c1ccc(CCCCc2ccccc2)cc1; [CH](CCCc1ccccc1)c1ccccc1 + [H]; 3.821
methylsulfonyl: CS(=O)(=O)CCCc1ccccc1; CS(=O)(=O)CC[CH]c1ccccc1 + [H]; 3.827
amino: NCCCc1ccccc1; NCC[CH]c1ccccc1 + [H]; 3.830
methylsulfinyl: CS(=O)CCCc1ccccc1; CS(=O)CC[CH]c1ccccc1 + [H]; 3.835
vinyl: C=CCCCc1ccccc1; C=CCC[CH]c1ccccc1 + [H]; 3.837
trifluoromethyl: FC(F)(F)CCCc1ccccc1; FC(F)(F)CC[CH]c1ccccc1 + [H]; 3.838
methylthio: CSCCCc1ccccc1; CSCC[CH]c1ccccc1 + [H]; 3.839
carbamoyl: NC(=O)CCCc1ccccc1; NC(=O)CC[CH]c1ccccc1 + [H]; 3.841
mercapto: SCCCc1ccccc1; SCC[CH]c1ccccc1 + [H]; 3.842
carboxy: O=C(O)CCCc1ccccc1; O=C(O)CC[CH]c1ccccc1 + [H]; 3.842
bromo: BrCCCc1ccccc1; BrCC[CH]c1ccccc1 + [H]; 3.855
fluoro: FCCCc1ccccc1; FCC[CH]c1ccccc1 + [H]; 3.855
ethynyl: C#CCCCc1ccccc1; C#CCC[CH]c1ccccc1 + [H]; 3.858
acetyl: CC(=O)CCCc1ccccc1; CC(=O)CC[CH]c1ccccc1 + [H]; 3.863
formyl: O=CCCCc1ccccc1; O=CCC[CH]c1ccccc1 + [H]; 3.864
methoxycarbonyl: COC(=O)CCCc1ccccc1; COC(=O)CC[CH]c1ccccc1 + [H]; 3.867
methoxy: COCCCc1ccccc1; COCC[CH]c1ccccc1 + [H]; 3.871
nitro: O=[N+]([O-])CCCc1ccccc1; O=[N+]([O-])CC[CH]c1ccccc1 + [H]; 3.882
cyano: N#CCCCc1ccccc1; N#CCC[CH]c1ccccc1 + [H]; 3.882
chloro: ClCCCc1ccccc1; ClCC[CH]c1ccccc1 + [H]; 3.887
dimethylamino: CN(C)CCCc1ccccc1; CN(C)CC[CH]c1ccccc1 + [H]; 3.910

methylthio: CSc1cccc(C2CC2)c1; CSc1c[c]cc(C2CC2)c1 + [H]; 4.825
dimethylamino: CN(C)c1cccc(C2CC2)c1; CN(C)c1c[c]cc(C2CC2)c1 + [H]; 4.857
tert-butyl: CC(C)(C)c1cccc(C2CC2)c1; CC(C)(C)c1c[c]cc(C2CC2)c1 + [H]; 4.863
methoxy: COc1cccc(C2CC2)c1; COc1c[c]cc(C2CC2)c1 + [H]; 4.867
isopropyl: CC(C)c1cccc(C2CC2)c1; CC(C)c1c[c]cc(C2CC2)c1 + [H]; 4.867
amino: Nc1cccc(C2CC2)c1; Nc1c[c]cc(C2CC2)c1 + [H]; 4.869
methyl: Cc1cccc(C2CC2)c1; Cc1c[c]cc(C2CC2)c1 + [H]; 4.870
cyclopropyl: c1cc(C2CC2)cc(C2CC2)c1; [c]1cc(C2CC2)cc(C2CC2)c1 + [H]; 4.870
ethyl: CCc1cccc(C2CC2)c1; CCc1c[c]cc(C2CC2)c1 + [H]; 4.870
aminomethyl: NCc1cccc(C2CC2)c1; NCc1c[c]cc(C2CC2)c1 + [H]; 4.873
benzyl: c1ccc(Cc2cccc(C3CC3)c2)cc1; [c]1cc(Cc2ccccc2)cc(C2CC2)c1 + [H]; 4.873
H: cyclopropylbenzene, c1ccc(C2CC2)cc1; [c]1cccc(C2CC2)c1 + [H]; 4.874
mercapto: Sc1cccc(C2CC2)c1; Sc1c[c]cc(C2CC2)c1 + [H]; 4.875
vinyl: C=Cc1cccc(C2CC2)c1; C=Cc1c[c]cc(C2CC2)c1 + [H]; 4.875
phenyl: c1ccc(-c2cccc(C3CC3)c2)cc1; [c]1cc(-c2ccccc2)cc(C2CC2)c1 + [H]; 4.877
hydroxymethyl: OCc1cccc(C2CC2)c1; OCc1c[c]cc(C2CC2)c1 + [H]; 4.879
hydroxy: Oc1cccc(C2CC2)c1; Oc1c[c]cc(C2CC2)c1 + [H]; 4.880
bromo: Brc1cccc(C2CC2)c1; Brc1c[c]cc(C2CC2)c1 + [H]; 4.884
formyl: O=Cc1cccc(C2CC2)c1; O=Cc1c[c]cc(C2CC2)c1 + [H]; 4.887
acetyl: CC(=O)c1cccc(C2CC2)c1; CC(=O)c1c[c]cc(C2CC2)c1 + [H]; 4.888
carbamoyl: NC(=O)c1cccc(C2CC2)c1; NC(=O)c1c[c]cc(C2CC2)c1 + [H]; 4.888
chloro: Clc1cccc(C2CC2)c1; Clc1c[c]cc(C2CC2)c1 + [H]; 4.888
ethynyl: C#Cc1cccc(C2CC2)c1; C#Cc1c[c]cc(C2CC2)c1 + [H]; 4.889
methoxycarbonyl: COC(=O)c1cccc(C2CC2)c1; COC(=O)c1c[c]cc(C2CC2)c1 + [H]; 4.890
acetoxy: CC(=O)Oc1cccc(C2CC2)c1; CC(=O)Oc1c[c]cc(C2CC2)c1 + [H]; 4.892
fluoro: Fc1cccc(C2CC2)c1; Fc1c[c]cc(C2CC2)c1 + [H]; 4.893
carboxy: O=C(O)c1cccc(C2CC2)c1; O=C(O)c1c[c]cc(C2CC2)c1 + [H]; 4.895
acetamido: CC(=O)Nc1cccc(C2CC2)c1; CC(=O)Nc1c[c]cc(C2CC2)c1 + [H]; 4.897
methylsulfonyl: CS(=O)(=O)c1cccc(C2CC2)c1; CS(=O)(=O)c1c[c]cc(C2CC2)c1 + [H]; 4.901
trifluoromethyl: FC(F)(F)c1cccc(C2CC2)c1; FC(F)(F)c1c[c]cc(C2CC2)c1 + [H]; 4.907
cyano: N#Cc1cccc(C2CC2)c1; N#Cc1c[c]cc(C2CC2)c1 + [H]; 4.909
nitro: O=[N+]([O-])c1cccc(C2CC2)c1; O=[N+]([O-])c1c[c]cc(C2CC2)c1 + [H]; 4.913